Conformers, calculated (gas phase, atoms numbered as in the SMILES, hydrogens last, machine-learned potential, ±0.1 kcal/mol)

CS(=O)(=O)c1cccc(Cc2ncno2)c1:

{"conformer": "1", "shape": "C1-S2-C5-C6 -92°; C8-C9-C10-C11 66°; C9-C10-C11-N12 -99°", "relative_energy_kcal_per_mol": 0.00}
{"conformer": "2", "shape": "C1-S2-C5-C6 -94°; C8-C9-C10-C11 80°; C9-C10-C11-N12 -99°", "relative_energy_kcal_per_mol": 0.02}
{"conformer": "3", "shape": "C1-S2-C5-C6 -94°; C8-C9-C10-C11 78°; C9-C10-C11-N12 95°", "relative_energy_kcal_per_mol": 0.17}
{"conformer": "4", "shape": "C1-S2-C5-C6 -94°; C8-C9-C10-C11 93°; C9-C10-C11-N12 88°", "relative_energy_kcal_per_mol": 0.19}
{"conformer": "5", "shape": "C1-S2-C5-C6 93°; C8-C9-C10-C11 -68°; C9-C10-C11-N12 -96°", "relative_energy_kcal_per_mol": 0.21}

CS(=O)(=O)c1cccc(/N=C\c2nccc3cncnc23)c1:

{"conformer": "1", "shape": "C1-S2-C5-C6 -96°; C8-C9-N10-C11 -131°; N10-C11-C12-N13 -125°", "relative_energy_kcal_per_mol": 0.00}
{"conformer": "2", "shape": "C1-S2-C5-C6 -106°; C8-C9-N10-C11 -67°; N10-C11-C12-N13 125°", "relative_energy_kcal_per_mol": 0.68}
{"conformer": "3", "shape": "C1-S2-C5-C6 -104°; C8-C9-N10-C11 -69°; N10-C11-C12-N13 122°", "relative_energy_kcal_per_mol": 0.69}
{"conformer": "4", "shape": "C1-S2-C5-C6 96°; C8-C9-N10-C11 128°; N10-C11-C12-N13 -48°", "relative_energy_kcal_per_mol": 0.80}

CS(=O)(=O)c1cccc(/N=N/c2cnnnc2Oc2cnsn2)c1:

{"conformer": "1", "shape": "C1-S2-C5-C6 -96°; C8-C9-N10-N11 177°; N10-N11-C12-C13 -30°; N16-C17-O18-C19 -3°; C17-O18-C19-C20 -75°", "relative_energy_kcal_per_mol": 0.00}
{"conformer": "2", "shape": "C1-S2-C5-C6 90°; C8-C9-N10-N11 0°; N10-N11-C12-C13 -30°; N16-C17-O18-C19 -3°; C17-O18-C19-C20 -63°", "relative_energy_kcal_per_mol": 0.04}
{"conformer": "3", "shape": "C1-S2-C5-C6 -93°; C8-C9-N10-N11 175°; N10-N11-C12-C13 25°; N16-C17-O18-C19 0°; C17-O18-C19-C20 -67°", "relative_energy_kcal_per_mol": 0.23}
{"conformer": "4", "shape": "C1-S2-C5-C6 -94°; C8-C9-N10-N11 172°; N10-N11-C12-C13 18°; N16-C17-O18-C19 1°; C17-O18-C19-C20 -67°", "relative_energy_kcal_per_mol": 0.25}
{"conformer": "5", "shape": "C1-S2-C5-C6 -83°; C8-C9-N10-N11 -155°; N10-N11-C12-C13 -124°; N16-C17-O18-C19 -130°; C17-O18-C19-C20 -156°", "relative_energy_kcal_per_mol": 0.86}

CS(=O)(=O)c1cccc(N[C@H]2C[C@H]3C[C@]32C(=O)O)c1:

{"conformer": "1", "shape": "C1-S2-C5-C6 82°; C8-C9-N10-C11 -15°; C9-N10-C11-C12 -173°; C14-C15-C16-O17 167°; C15-C16-O18-H33 -177°", "relative_energy_kcal_per_mol": 0.00}
{"conformer": "2", "shape": "C1-S2-C5-C6 -84°; C8-C9-N10-C11 167°; C9-N10-C11-C12 78°; C14-C15-C16-O17 -26°; C15-C16-O18-H33 179°", "relative_energy_kcal_per_mol": 0.08}
{"conformer": "3", "shape": "C1-S2-C5-C6 -85°; C8-C9-N10-C11 -20°; C9-N10-C11-C12 83°; C14-C15-C16-O17 -27°; C15-C16-O18-H33 180°", "relative_energy_kcal_per_mol": 0.50}
{"conformer": "4", "shape": "C1-S2-C5-C6 -85°; C8-C9-N10-C11 -19°; C9-N10-C11-C12 -172°; C14-C15-C16-O17 -10°; C15-C16-O18-H33 178°", "relative_energy_kcal_per_mol": 0.79}
{"conformer": "5", "shape": "C1-S2-C5-C6 -87°; C8-C9-N10-C11 -22°; C9-N10-C11-C12 -168°; C14-C15-C16-O17 -10°; C15-C16-O18-H33 178°", "relative_energy_kcal_per_mol": 0.80}

CS(=O)(=O)c1cccc(N/C=N/O)c1SC[C@](O)(F)n1ccnn1:

{"conformer": "1", "shape": "C1-S2-C5-C6 -111°; C8-C9-N10-C11 -6°; C9-N10-C11-N12 7°; C11-N12-O13-H33 -179°; C9-C14-S15-C16 -103°; hydrogen bond N10-H···N24 2.29 Å", "relative_energy_kcal_per_mol": 0.00}
{"conformer": "2", "shape": "C1-S2-C5-C6 -114°; C8-C9-N10-C11 -6°; C9-N10-C11-N12 163°; C11-N12-O13-H33 180°; C9-C14-S15-C16 -89°; hydrogen bond O18-H···O3 1.77 Å", "relative_energy_kcal_per_mol": 0.77}
{"conformer": "3", "shape": "C1-S2-C5-C6 -2°; C8-C9-N10-C11 0°; C9-N10-C11-N12 -8°; C11-N12-O13-H33 178°; C9-C14-S15-C16 -66°; hydrogen bond O18-H···O3 1.73 Å", "relative_energy_kcal_per_mol": 2.75}
{"conformer": "4", "shape": "C1-S2-C5-C6 -112°; C8-C9-N10-C11 -12°; C9-N10-C11-N12 168°; C11-N12-O13-H33 173°; C9-C14-S15-C16 -105°", "relative_energy_kcal_per_mol": 3.27}

CS(=O)(=O)c1cccc(N/C=N\O)c1SC[C@](O)(F)n1ccnn1:

{"conformer": "1", "shape": "C1-S2-C5-C6 115°; C8-C9-N10-C11 12°; C9-N10-C11-N12 -176°; C11-N12-O13-H33 -178°; C9-C14-S15-C16 68°; hydrogen bond O18-H···O4 1.74 Å", "relative_energy_kcal_per_mol": 0.00}
{"conformer": "2", "shape": "C1-S2-C5-C6 3°; C8-C9-N10-C11 -8°; C9-N10-C11-N12 178°; C11-N12-O13-H33 178°; C9-C14-S15-C16 -86°; hydrogen bond O18-H···N24 2.05 Å", "relative_energy_kcal_per_mol": 5.65}
{"conformer": "3", "shape": "C1-S2-C5-C6 -118°; C8-C9-N10-C11 123°; C9-N10-C11-N12 -170°; C11-N12-O13-H33 176°; C9-C14-S15-C16 -59°; hydrogen bond O18-H···O4 1.79 Å", "relative_energy_kcal_per_mol": 6.10}
{"conformer": "4", "shape": "C1-S2-C5-C6 0°; C8-C9-N10-C11 2°; C9-N10-C11-N12 -63°; C11-N12-O13-H33 -14°; C9-C14-S15-C16 -65°; hydrogen bond O13-H···N24 2.19 Å; hydrogen bond O18-H···O4 1.80 Å", "relative_energy_kcal_per_mol": 6.96}
{"conformer": "5", "shape": "C1-S2-C5-C6 5°; C8-C9-N10-C11 7°; C9-N10-C11-N12 167°; C11-N12-O13-H33 -178°; C9-C14-S15-C16 -99°", "relative_energy_kcal_per_mol": 8.77}